**Conformers, calculated (gas phase, atoms numbered as in the SMILES, hydrogens last, ±0.004 eV)**

CP(C)n1nc(OC(F)(F)F)nc1N

| conformer | shape | relative energy (eV) |
| --- | --- | --- |
| 1 | C1-P2-N4-N5 47°; N5-C6-O7-C8 0°; C6-O7-C8-F9 180°; N12-C13-N14-H21 -22° | 0.000 |
| 2 | C1-P2-N4-N5 47°; N5-C6-O7-C8 179°; C6-O7-C8-F9 -180°; N12-C13-N14-H21 -22° | 0.018 |
| 3 | C1-P2-N4-N5 47°; N5-C6-O7-C8 171°; C6-O7-C8-F9 -57°; N12-C13-N14-H21 -22° | 0.018 |

O/N=C\c1cnsn1

| conformer | shape | relative energy (eV) |
| --- | --- | --- |
| 1 | H9-O1-N2-C3 180°; N2-C3-C4-C5 0° | 0.000 |
| 2 | H9-O1-N2-C3 0°; N2-C3-C4-C5 179°; hydrogen bond O1-H···N8 1.83 Å | 0.108 |
| 3 | H9-O1-N2-C3 180°; N2-C3-C4-C5 -180° | 0.182 |

CCC[C@@H](C)OC(=O)COC(C)=O

| conformer | shape | relative energy (eV) |
| --- | --- | --- |
| 1 | C1-C2-C3-C4 -180°; C2-C3-C4-C5 177°; C3-C4-O6-C7 155°; C4-O6-C7-O8 -2°; O6-C7-C9-O10 -173° | 0.000 |
| 2 | C1-C2-C3-C4 -57°; C2-C3-C4-C5 -176°; C3-C4-O6-C7 151°; C4-O6-C7-O8 2°; O6-C7-C9-O10 171° | 0.006 |
| 3 | C1-C2-C3-C4 -179°; C2-C3-C4-C5 178°; C3-C4-O6-C7 104°; C4-O6-C7-O8 4°; O6-C7-C9-O10 8° | 0.017 |
| 4 | C1-C2-C3-C4 175°; C2-C3-C4-C5 66°; C3-C4-O6-C7 153°; C4-O6-C7-O8 0°; O6-C7-C9-O10 172° | 0.029 |
| 5 | C1-C2-C3-C4 -177°; C2-C3-C4-C5 -58°; C3-C4-O6-C7 81°; C4-O6-C7-O8 -1°; O6-C7-C9-O10 -173° | 0.044 |